# Computed geometry and vibrations (isolated molecules, Å, at the energy minimum)

## NC(=O)[C@@H]1C[C@@H](C(F)F)S[C@@H]1Br, C6H8BrF2NOS

20
NC(=O)[C@@H]1C[C@@H](C(F)F)S[C@@H]1Br C6H8BrF2NOS
H 2.611 -0.176 0.350
H -1.560 0.396 -0.408
F -0.732 -2.994 -2.172
H -1.278 -2.235 0.204
H -1.067 -0.129 1.210
H -0.118 3.437 1.603
C -0.901 -1.703 -1.800
N -0.290 2.557 1.147
C 0.579 0.563 0.005
C 1.585 -0.408 0.609
H -1.061 2.006 1.470
O 1.833 2.546 0.366
H -0.276 -1.078 -2.438
S 1.123 -2.027 -0.001
C 0.775 1.975 0.539
F -2.204 -1.389 -2.038
Br 1.542 -0.309 2.578
H 0.834 0.631 -1.057
C -0.614 -1.553 -0.324
C -0.779 -0.109 0.158

Harmonic vibrations (cm^-1): 36, 50, 76, 90, 117, 150, 176, 241, 290, 332, 350, 387, 404, 439, 486, 545, 555, 585, 619, 640, 724, 781, 805, 900, 940, 989, 1034, 1068, 1099, 1106, 1136, 1147, 1178, 1210, 1218, 1272, 1287, 1311, 1318, 1376, 1382, 1398, 1438, 1501, 1633, 1770, 3042, 3060, 3093, 3106, 3119, 3165, 3598, 3733
Zero-point energy: 3.937 eV
Entropy at 298.15 K (vibrations below 60 cm^-1 counted as 60): 472.8 J/(mol K)
Rotational constants (GHz): 0.906, 0.391, 0.313

## NC(=O)[C@@H]1C[C@@H](C(F)F)S[C@H]1Br, C6H8BrF2NOS

20
NC(=O)[C@@H]1C[C@@H](C(F)F)S[C@H]1Br C6H8BrF2NOS
Br 1.406 -0.887 -2.561
C 0.725 -2.241 1.485
H -1.717 -0.730 0.524
H 0.055 -0.297 2.020
S 1.818 0.030 0.428
C -0.880 1.721 -0.130
F -0.373 -2.874 1.979
C -0.484 0.423 -0.836
N -0.731 2.844 -0.882
H -0.692 -1.684 -0.559
F 1.660 -2.246 2.467
H -1.039 0.354 -1.774
C -0.740 -0.783 0.053
O -1.282 1.746 1.014
H 1.107 -2.818 0.642
C 1.017 0.412 -1.122
C 0.359 -0.825 1.119
H -1.047 3.713 -0.490
H -0.570 2.794 -1.870
H 1.408 1.348 -1.506

Harmonic vibrations (cm^-1): 32, 53, 75, 97, 125, 165, 195, 222, 268, 274, 314, 367, 394, 455, 505, 546, 576, 584, 636, 678, 735, 773, 785, 875, 928, 996, 1024, 1081, 1093, 1110, 1124, 1163, 1179, 1187, 1224, 1260, 1278, 1308, 1314, 1364, 1384, 1404, 1434, 1480, 1631, 1773, 3065, 3073, 3094, 3114, 3145, 3147, 3598, 3734
Zero-point energy: 3.933 eV
Entropy at 298.15 K (vibrations below 60 cm^-1 counted as 60): 473.3 J/(mol K)
Rotational constants (GHz): 0.639, 0.493, 0.334

## NC(=O)[C@@H]1C[C@H](C(F)F)S[C@H]1Br, C6H8BrF2NOS

20
NC(=O)[C@@H]1C[C@H](C(F)F)S[C@H]1Br C6H8BrF2NOS
C -1.266 -0.021 -0.150
H -2.175 -0.393 0.315
S 0.519 0.915 1.678
F -1.480 2.717 -1.202
O 0.981 -0.012 -1.814
C -0.165 -1.060 0.037
H -1.687 1.703 1.112
N 1.926 -1.853 -0.914
H -0.566 -2.071 -0.051
Br -0.817 -1.723 2.752
C -0.858 1.291 0.539
H 2.644 -1.845 -1.615
H 0.409 2.087 -1.065
C 0.382 -0.847 1.447
H 1.347 -1.307 1.628
F -0.074 3.483 0.285
C -0.418 2.373 -0.423
H -1.463 0.150 -1.206
C 0.953 -0.908 -0.994
H 1.808 -2.679 -0.358

Harmonic vibrations (cm^-1): 42, 51, 78, 111, 128, 144, 197, 221, 283, 286, 320, 365, 400, 441, 502, 556, 580, 590, 635, 677, 737, 763, 815, 864, 945, 956, 1031, 1080, 1093, 1104, 1114, 1142, 1180, 1208, 1220, 1249, 1283, 1312, 1327, 1358, 1393, 1406, 1440, 1484, 1632, 1769, 3066, 3085, 3094, 3141, 3148, 3165, 3601, 3736
Zero-point energy: 3.939 eV
Entropy at 298.15 K (vibrations below 60 cm^-1 counted as 60): 471.7 J/(mol K)
Rotational constants (GHz): 0.830, 0.409, 0.324

## CC(=O)O/N=C(/C(=O)C=O)[C@@H]1C[C@@H](C(F)(F)F)S1, C9H8F3NO4S

26
CC(=O)O/N=C(/C(=O)C=O)[C@@H]1C[C@@H](C(F)(F)F)S1 C9H8F3NO4S
C -2.253 -2.902 -1.036
O 1.442 0.781 -0.949
H 0.660 -1.470 0.270
H 1.840 3.507 -0.874
C 2.284 1.589 -1.700
S -1.571 -1.538 1.287
O -0.518 2.165 2.459
C -1.027 -0.669 -0.919
F -2.630 -2.817 -2.319
N 1.084 1.336 0.286
C -0.172 -0.777 0.368
H -1.338 0.356 -1.099
F -3.130 -3.687 -0.409
H 3.232 2.724 -0.162
C 2.708 2.892 -1.099
C 0.303 0.535 0.907
H 3.354 3.386 -1.816
F -1.067 -3.513 -1.012
O 2.597 1.167 -2.770
H -3.191 -1.083 -0.527
C -0.131 1.042 2.255
C 0.027 0.075 3.420
H -0.424 0.418 4.363
C -2.203 -1.525 -0.423
O 0.653 -0.949 3.309
H -0.528 -1.044 -1.809

Harmonic vibrations (cm^-1): 27, 30, 45, 57, 60, 82, 88, 101, 119, 144, 159, 186, 192, 248, 256, 278, 313, 346, 394, 421, 487, 506, 513, 532, 559, 571, 591, 609, 644, 653, 664, 737, 795, 818, 843, 925, 950, 986, 990, 1002, 1039, 1046, 1068, 1134, 1145, 1161, 1190, 1220, 1222, 1228, 1293, 1310, 1322, 1335, 1361, 1396, 1410, 1471, 1483, 1489, 1652, 1758, 1768, 1854, 3004, 3075, 3093, 3106, 3122, 3152, 3155, 3186
Zero-point energy: 4.660 eV
Entropy at 298.15 K (vibrations below 60 cm^-1 counted as 60): 585.8 J/(mol K)
Rotational constants (GHz): 0.475, 0.259, 0.185

## CC(=O)O/N=C(\C(=O)C=O)[C@@H]1C[C@@H](C(F)(F)F)S1, C9H8F3NO4S

26
CC(=O)O/N=C(\C(=O)C=O)[C@@H]1C[C@@H](C(F)(F)F)S1 C9H8F3NO4S
O 0.549 -1.059 -1.841
F -1.795 3.131 3.069
H 0.577 -1.403 2.339
H -0.128 -0.983 -5.037
C 2.167 -0.597 0.140
N -0.148 -0.925 -0.624
C -1.351 -0.363 1.834
H 3.807 0.407 -0.936
C 0.161 -0.610 1.723
C -1.241 1.166 1.917
C 2.720 0.491 -0.775
H 1.022 -2.026 -4.159
S 0.528 1.076 2.384
H -1.941 -0.740 1.004
H -1.721 -0.765 2.774
O 2.044 1.378 -1.221
O 2.936 -1.291 0.763
C -0.276 -0.858 -2.932
C 0.679 -0.720 0.326
O -1.425 -0.558 -2.850
F -2.084 1.277 4.127
F -3.403 1.802 2.509
C 0.529 -1.057 -4.179
H -1.375 1.666 0.960
H 1.298 -0.288 -4.235
C -2.130 1.846 2.922

Harmonic vibrations (cm^-1): 17, 24, 29, 48, 49, 66, 83, 89, 102, 111, 142, 161, 178, 227, 251, 294, 340, 352, 374, 420, 431, 493, 510, 535, 564, 588, 595, 627, 630, 658, 711, 754, 766, 786, 896, 916, 949, 963, 988, 1002, 1020, 1059, 1070, 1120, 1153, 1173, 1177, 1214, 1216, 1243, 1296, 1306, 1319, 1362, 1372, 1406, 1409, 1481, 1487, 1488, 1676, 1752, 1776, 1859, 2980, 3065, 3095, 3106, 3109, 3142, 3162, 3184
Zero-point energy: 4.649 eV
Entropy at 298.15 K (vibrations below 60 cm^-1 counted as 60): 595.2 J/(mol K)
Rotational constants (GHz): 0.610, 0.220, 0.188

## CP(C)CC(=O)NC[SiH3], C5H14NOPSi

23
CP(C)CC(=O)NC[SiH3] C5H14NOPSi
H -3.139 0.950 -0.661
O -1.376 1.658 0.816
H -2.433 -1.465 1.035
H 0.218 -1.170 1.445
H 3.771 0.965 -0.703
H -2.204 -2.552 -1.093
P 1.718 -0.235 -0.219
C 0.831 1.385 -0.089
C -2.593 0.163 -1.178
H 4.086 -0.504 0.217
H -0.531 0.024 -1.720
C 1.279 -0.926 1.421
C -0.672 1.207 -0.072
Si -2.930 -1.498 -0.353
H 1.117 1.991 -0.951
H -2.920 0.161 -2.218
H 3.466 0.937 1.047
H 1.841 -1.844 1.588
C 3.420 0.353 0.127
N -1.179 0.508 -1.122
H -4.374 -1.803 -0.366
H 1.108 1.915 0.821
H 1.495 -0.221 2.225

Harmonic vibrations (cm^-1): 21, 45, 49, 66, 125, 137, 188, 200, 221, 243, 271, 287, 298, 416, 473, 490, 576, 626, 683, 699, 734, 760, 771, 804, 830, 843, 903, 936, 943, 956, 960, 968, 970, 1080, 1152, 1212, 1256, 1278, 1308, 1320, 1335, 1444, 1449, 1464, 1468, 1476, 1480, 1555, 1737, 2244, 2252, 2267, 3028, 3030, 3047, 3058, 3113, 3118, 3118, 3120, 3127, 3128, 3611
Zero-point energy: 5.007 eV
Entropy at 298.15 K (vibrations below 60 cm^-1 counted as 60): 478.2 J/(mol K)
Rotational constants (GHz): 1.937, 0.604, 0.541